Electron affinities of radicals, computed (isolated molecules, 298.15 K, from a machine-learned potential, ±2 kJ/mol)

radical	anion	electron affinity (kJ/mol)
CN(C)c1cc([S])cc(S)c1	CN(C)c1cc([S-])cc(S)c1	235.8